Calculated acidities (gas phase, 298.15 K, machine-learned potential, ±0.02 eV)

**C#CCC#CCBr**

ion formed	atom	deprotonation enthalpy (eV)
[C-]#CCC#CCBr	C	16.198

**C#CCC#CCC(=O)O**

ion formed	atom	deprotonation enthalpy (eV)
C#CCC#CCC(=O)[O-]	O	14.716
C#CCC#C[CH-]C(=O)O	C	15.185
[C-]#CCC#CCC(=O)O	C	15.913

**C#CCC#CCC1CC1**

ion formed	atom	deprotonation enthalpy (eV)
[C-]#CCC#CCC1CC1	C	16.337

**C#CCC#CCC=O**

ion formed	atom	deprotonation enthalpy (eV)
C#CCC#C[CH-]C=O	C	15.013
[C-]#CCC#CCC=O	C	16.202

**C#CCC#CCS**

ion formed	atom	deprotonation enthalpy (eV)
C#CCC#CC[S-]	S	15.114
[C-]#CCC#CCS	C	16.276